Computed effects of one substituent (gas phase, 298.15 K, ±0.03 eV):

**Bond dissociation enthalpy**

substituent	molecule	product	bond dissociation enthalpy (eV)
acetamido	CC(=O)NCC(C)OC(=O)Cc1ccc(Cl)cc1	C[CH]CNC(C)=O + [O]C(=O)Cc1ccc(Cl)cc1	4.103
trifluoromethyl	CC(CC(F)(F)F)OC(=O)Cc1ccc(Cl)cc1	C[CH]CC(F)(F)F + [O]C(=O)Cc1ccc(Cl)cc1	3.886
isopropenyl	C=C(C)CC(C)OC(=O)Cc1ccc(Cl)cc1	C=C(C)C[CH]C + [O]C(=O)Cc1ccc(Cl)cc1	4.042
bromo	CC(CBr)OC(=O)Cc1ccc(Cl)cc1	C[CH]CBr + [O]C(=O)Cc1ccc(Cl)cc1	3.785
H	CC(C)OC(=O)Cc1ccc(Cl)cc1	C[CH]C + [O]C(=O)Cc1ccc(Cl)cc1	3.962
dimethylamino	CC(CN(C)C)OC(=O)Cc1ccc(Cl)cc1	C[CH]CN(C)C + [O]C(=O)Cc1ccc(Cl)cc1	4.021

substituent	molecule	product	bond dissociation enthalpy (eV)
phenyl	CC(=O)OC(CN(C)C)c1ccccc1	[CH2]C(=O)OC(CN(C)C)c1ccccc1 + [H]	4.323
H	CC(=O)OCCN(C)C	[CH2]C(=O)OCCN(C)C + [H]	4.323
cyano	CC(=O)OC(C#N)CN(C)C	[CH2]C(=O)OC(C#N)CN(C)C + [H]	4.287
formyl	CC(=O)OC(C=O)CN(C)C	[CH2]C(=O)OC(C=O)CN(C)C + [H]	4.313
propargyl	C#CCC(CN(C)C)OC(C)=O	C#CCC(CN(C)C)OC([CH2])=O + [H]	4.279
methyl	CC(=O)OC(C)CN(C)C	[CH2]C(=O)OC(C)CN(C)C + [H]	4.293
4-cyanophenyl	CC(=O)OC(CN(C)C)c1ccc(C#N)cc1	[CH2]C(=O)OC(CN(C)C)c1ccc(C#N)cc1 + [H]	4.353
difluoromethyl	CC(=O)OC(CN(C)C)C(F)F	[CH2]C(=O)OC(CN(C)C)C(F)F + [H]	4.276
cyanomethyl	CC(=O)OC(CC#N)CN(C)C	[CH2]C(=O)OC(CC#N)CN(C)C + [H]	4.276
4-aminophenyl	CC(=O)OC(CN(C)C)c1ccc(N)cc1	[CH2]C(=O)OC(CN(C)C)c1ccc(N)cc1 + [H]	4.288

**Hydrogenation of the C=C bond with [H][H]**

substituent	molecule	product	reaction enthalpy (eV)
carbamoyl	COC(=O)C1C=C1C(N)=O	COC(=O)C1CC1C(N)=O	-2.432
formyl	COC(=O)C1C=C1C=O	COC(=O)C1CC1C=O	-2.461
acetyl	COC(=O)C1C=C1C(C)=O	COC(=O)C1CC1C(C)=O	-2.456
2-oxopropyl	COC(=O)C1C=C1CC(C)=O	COC(=O)C1CC1CC(C)=O	-2.275
H	COC(=O)C1C=C1	COC(=O)C1CC1	-2.400
4-(trifluoromethyl)phenyl	COC(=O)C1C=C1c1ccc(C(F)(F)F)cc1	COC(=O)C1CC1c1ccc(C(F)(F)F)cc1	-2.135
trifluoromethyl	COC(=O)C1C=C1C(F)(F)F	COC(=O)C1CC1C(F)(F)F	-2.614